**Computed enthalpies of homolysis (isolated molecules, 298.15 K, from a machine-learned potential, ±2 kJ/mol)**

COC(=O)c1ccc(CC#N)cc1:

{"bond": "C-O", "radicals_formed": "methyl radical ([CH3]) + N#CCc1ccc(C([O])=O)cc1", "enthalpy_of_homolysis_kj_per_mol": 369.0}
{"bond": "C-O", "radicals_formed": "methoxy radical (C[O]) + N#CCc1ccc([C]=O)cc1", "enthalpy_of_homolysis_kj_per_mol": 422.4}
{"bond": "C-C", "radicals_formed": "CO[C]=O + N#CCc1cc[c]cc1", "enthalpy_of_homolysis_kj_per_mol": 452.3}
{"bond": "C-C", "radicals_formed": "COC(=O)c1cc[c]cc1 + [CH2]C#N", "enthalpy_of_homolysis_kj_per_mol": 398.6}
{"bond": "C-C", "radicals_formed": "[CH2]c1ccc(C(=O)OC)cc1 + [C]#N", "enthalpy_of_homolysis_kj_per_mol": 446.1}
{"bond": "C-H", "radicals_formed": "[CH2]OC(=O)c1ccc(CC#N)cc1 + hydrogen atom ([H])", "enthalpy_of_homolysis_kj_per_mol": 419.1}
{"bond": "C-H", "radicals_formed": "COC(=O)c1[c]cc(CC#N)cc1 + hydrogen atom ([H])", "enthalpy_of_homolysis_kj_per_mol": 476.9}
{"bond": "C-H", "radicals_formed": "COC(=O)c1c[c]c(CC#N)cc1 + hydrogen atom ([H])", "enthalpy_of_homolysis_kj_per_mol": 473.0}
{"bond": "C-H", "radicals_formed": "COC(=O)c1ccc([CH]C#N)cc1 + hydrogen atom ([H])", "enthalpy_of_homolysis_kj_per_mol": 344.1}

COC(=O)c1ccc(CN)cc1:

{"bond": "C-O", "radicals_formed": "methyl radical ([CH3]) + NCc1ccc(C([O])=O)cc1", "enthalpy_of_homolysis_kj_per_mol": 364.9}
{"bond": "C-O", "radicals_formed": "methoxy radical (C[O]) + NCc1ccc([C]=O)cc1", "enthalpy_of_homolysis_kj_per_mol": 419.7}
{"bond": "C-C", "radicals_formed": "CO[C]=O + NCc1cc[c]cc1", "enthalpy_of_homolysis_kj_per_mol": 452.8}
{"bond": "C-C", "radicals_formed": "COC(=O)c1cc[c]cc1 + [CH2]N", "enthalpy_of_homolysis_kj_per_mol": 399.6}
{"bond": "C-N", "radicals_formed": "[CH2]c1ccc(C(=O)OC)cc1 + amino radical ([NH2])", "enthalpy_of_homolysis_kj_per_mol": 303.2}
{"bond": "C-H", "radicals_formed": "[CH2]OC(=O)c1ccc(CN)cc1 + hydrogen atom ([H])", "enthalpy_of_homolysis_kj_per_mol": 414.8}
{"bond": "C-H", "radicals_formed": "COC(=O)c1[c]cc(CN)cc1 + hydrogen atom ([H])", "enthalpy_of_homolysis_kj_per_mol": 474.2}
{"bond": "C-H", "radicals_formed": "COC(=O)c1c[c]c(CN)cc1 + hydrogen atom ([H])", "enthalpy_of_homolysis_kj_per_mol": 472.2}
{"bond": "C-H", "radicals_formed": "COC(=O)c1ccc([CH]N)cc1 + hydrogen atom ([H])", "enthalpy_of_homolysis_kj_per_mol": 328.3}
{"bond": "N-H", "radicals_formed": "COC(=O)c1ccc(C[NH])cc1 + hydrogen atom ([H])", "enthalpy_of_homolysis_kj_per_mol": 418.2}

COC(=O)c1ccc(Cc2ccccc2)cc1:

{"bond": "C-O", "radicals_formed": "methyl radical ([CH3]) + [O]C(=O)c1ccc(Cc2ccccc2)cc1", "enthalpy_of_homolysis_kj_per_mol": 365.4}
{"bond": "C-O", "radicals_formed": "methoxy radical (C[O]) + O=[C]c1ccc(Cc2ccccc2)cc1", "enthalpy_of_homolysis_kj_per_mol": 420.0}
{"bond": "C-C", "radicals_formed": "CO[C]=O + [c]1ccc(Cc2ccccc2)cc1", "enthalpy_of_homolysis_kj_per_mol": 453.3}
{"bond": "C-C", "radicals_formed": "COC(=O)c1cc[c]cc1 + benzyl radical ([CH2]c1ccccc1)", "enthalpy_of_homolysis_kj_per_mol": 380.7}
{"bond": "C-C", "radicals_formed": "[CH2]c1ccc(C(=O)OC)cc1 + phenyl radical ([c]1ccccc1)", "enthalpy_of_homolysis_kj_per_mol": 376.0}
{"bond": "C-H", "radicals_formed": "[CH2]OC(=O)c1ccc(Cc2ccccc2)cc1 + hydrogen atom ([H])", "enthalpy_of_homolysis_kj_per_mol": 414.8}
{"bond": "C-H", "radicals_formed": "COC(=O)c1[c]cc(Cc2ccccc2)cc1 + hydrogen atom ([H])", "enthalpy_of_homolysis_kj_per_mol": 474.8}
{"bond": "C-H", "radicals_formed": "COC(=O)c1c[c]c(Cc2ccccc2)cc1 + hydrogen atom ([H])", "enthalpy_of_homolysis_kj_per_mol": 472.4}
{"bond": "C-H", "radicals_formed": "COC(=O)c1ccc([CH]c2ccccc2)cc1 + hydrogen atom ([H])", "enthalpy_of_homolysis_kj_per_mol": 345.5}
{"bond": "C-H", "radicals_formed": "COC(=O)c1ccc(Cc2[c]cccc2)cc1 + hydrogen atom ([H])", "enthalpy_of_homolysis_kj_per_mol": 471.1}
{"bond": "C-H", "radicals_formed": "COC(=O)c1ccc(Cc2c[c]ccc2)cc1 + hydrogen atom ([H])", "enthalpy_of_homolysis_kj_per_mol": 470.8}
{"bond": "C-H", "radicals_formed": "COC(=O)c1ccc(Cc2cc[c]cc2)cc1 + hydrogen atom ([H])", "enthalpy_of_homolysis_kj_per_mol": 472.5}

COC(=O)c1ccc(F)cc1:

{"bond": "C-O", "radicals_formed": "methyl radical ([CH3]) + [O]C(=O)c1ccc(F)cc1", "enthalpy_of_homolysis_kj_per_mol": 367.9}
{"bond": "C-O", "radicals_formed": "methoxy radical (C[O]) + O=[C]c1ccc(F)cc1", "enthalpy_of_homolysis_kj_per_mol": 421.5}
{"bond": "C-C", "radicals_formed": "CO[C]=O + Fc1cc[c]cc1", "enthalpy_of_homolysis_kj_per_mol": 455.4}
{"bond": "C-F", "radicals_formed": "COC(=O)c1cc[c]cc1 + fluorine atom ([F])", "enthalpy_of_homolysis_kj_per_mol": 530.7}
{"bond": "C-H", "radicals_formed": "[CH2]OC(=O)c1ccc(F)cc1 + hydrogen atom ([H])", "enthalpy_of_homolysis_kj_per_mol": 415.5}
{"bond": "C-H", "radicals_formed": "COC(=O)c1[c]cc(F)cc1 + hydrogen atom ([H])", "enthalpy_of_homolysis_kj_per_mol": 477.1}
{"bond": "C-H", "radicals_formed": "COC(=O)c1c[c]c(F)cc1 + hydrogen atom ([H])", "enthalpy_of_homolysis_kj_per_mol": 483.2}

COC(=O)c1ccc(N(C)C)cc1:

{"bond": "C-O", "radicals_formed": "methyl radical ([CH3]) + CN(C)c1ccc(C([O])=O)cc1", "enthalpy_of_homolysis_kj_per_mol": 361.8}
{"bond": "C-O", "radicals_formed": "methoxy radical (C[O]) + CN(C)c1ccc([C]=O)cc1", "enthalpy_of_homolysis_kj_per_mol": 417.0}
{"bond": "C-C", "radicals_formed": "CO[C]=O + CN(C)c1cc[c]cc1", "enthalpy_of_homolysis_kj_per_mol": 463.1}
{"bond": "C-N", "radicals_formed": "COC(=O)c1cc[c]cc1 + C[N]C", "enthalpy_of_homolysis_kj_per_mol": 402.5}
{"bond": "C-N", "radicals_formed": "C[N]c1ccc(C(=O)OC)cc1 + methyl radical ([CH3])", "enthalpy_of_homolysis_kj_per_mol": 297.5}
{"bond": "C-H", "radicals_formed": "[CH2]OC(=O)c1ccc(N(C)C)cc1 + hydrogen atom ([H])", "enthalpy_of_homolysis_kj_per_mol": 413.5}
{"bond": "C-H", "radicals_formed": "COC(=O)c1[c]cc(N(C)C)cc1 + hydrogen atom ([H])", "enthalpy_of_homolysis_kj_per_mol": 473.6}
{"bond": "C-H", "radicals_formed": "COC(=O)c1c[c]c(N(C)C)cc1 + hydrogen atom ([H])", "enthalpy_of_homolysis_kj_per_mol": 466.4}
{"bond": "C-H", "radicals_formed": "[CH2]N(C)c1ccc(C(=O)OC)cc1 + hydrogen atom ([H])", "enthalpy_of_homolysis_kj_per_mol": 377.5}

COC(=O)c1ccc(NC(C)=O)cc1:

{"bond": "C-O", "radicals_formed": "methyl radical ([CH3]) + CC(=O)Nc1ccc(C([O])=O)cc1", "enthalpy_of_homolysis_kj_per_mol": 365.7}
{"bond": "C-O", "radicals_formed": "methoxy radical (C[O]) + CC(=O)Nc1ccc([C]=O)cc1", "enthalpy_of_homolysis_kj_per_mol": 420.1}
{"bond": "C-C", "radicals_formed": "CO[C]=O + CC(=O)Nc1cc[c]cc1", "enthalpy_of_homolysis_kj_per_mol": 457.3}
{"bond": "C-N", "radicals_formed": "COC(=O)c1cc[c]cc1 + CC([NH])=O", "enthalpy_of_homolysis_kj_per_mol": 462.1}
{"bond": "C-N", "radicals_formed": "COC(=O)c1ccc([NH])cc1 + acetyl radical (C[C]=O)", "enthalpy_of_homolysis_kj_per_mol": 349.1}
{"bond": "C-C", "radicals_formed": "COC(=O)c1ccc(N[C]=O)cc1 + methyl radical ([CH3])", "enthalpy_of_homolysis_kj_per_mol": 369.1}
{"bond": "C-H", "radicals_formed": "[CH2]OC(=O)c1ccc(NC(C)=O)cc1 + hydrogen atom ([H])", "enthalpy_of_homolysis_kj_per_mol": 414.7}
{"bond": "C-H", "radicals_formed": "COC(=O)c1[c]cc(NC(C)=O)cc1 + hydrogen atom ([H])", "enthalpy_of_homolysis_kj_per_mol": 475.3}
{"bond": "C-H", "radicals_formed": "COC(=O)c1c[c]c(NC(C)=O)cc1 + hydrogen atom ([H])", "enthalpy_of_homolysis_kj_per_mol": 473.6}
{"bond": "N-H", "radicals_formed": "COC(=O)c1ccc([N]C(C)=O)cc1 + hydrogen atom ([H])", "enthalpy_of_homolysis_kj_per_mol": 406.7}
{"bond": "C-H", "radicals_formed": "[CH2]C(=O)Nc1ccc(C(=O)OC)cc1 + hydrogen atom ([H])", "enthalpy_of_homolysis_kj_per_mol": 409.7}